Electron affinities of radicals, calculated (isolated molecules, 298.15 K, ±0.5 kcal/mol)

radical	anion	electron affinity (kcal/mol)
[NH]Cc1cc(C(=O)O)ccn1	[NH-]Cc1cc(C(=O)O)ccn1	30.9
NCc1cc(C([O])=O)ccn1	NCc1cc(C(=O)[O-])ccn1	91.9